## Bond strengths of CSCN(C)C, calculated (gas phase, 298.15 K, ±1.8 kJ/mol)

{"bond": "C-S", "radicals_formed": "C[S] + [CH2]N(C)C", "bond_dissociation_enthalpy_kj_per_mol": 275}
{"bond": "C-S", "radicals_formed": "[CH3] + CN(C)C[S]", "bond_dissociation_enthalpy_kj_per_mol": 303}
{"bond": "C-N", "radicals_formed": "[CH2]SC + C[N]C", "bond_dissociation_enthalpy_kj_per_mol": 304}
{"bond": "C-N", "radicals_formed": "C[N]CSC + [CH3]", "bond_dissociation_enthalpy_kj_per_mol": 330}
{"bond": "C-H", "radicals_formed": "CS[CH]N(C)C + [H]", "bond_dissociation_enthalpy_kj_per_mol": 374}
{"bond": "C-H", "radicals_formed": "[CH2]N(C)CSC + [H]", "bond_dissociation_enthalpy_kj_per_mol": 387}
{"bond": "C-H", "radicals_formed": "[CH2]SCN(C)C + [H]", "bond_dissociation_enthalpy_kj_per_mol": 390}